## Tautomeric equilibria (calculated, gas phase, 298.15 K, machine-learned potential, ±2 kJ/mol)

| tautomer A | tautomer B | ΔH (A to B) (kJ/mol) | ΔG (A to B) (kJ/mol) | B at equilibrium (%) |
| --- | --- | --- | --- | --- |
| Cc1nc[nH]c1O | CC1N=CN=C1O | 11.8 | 16.8 | <1 |
| Cc1nc[nH]c1O | Cc1[nH]cnc1O | -19.6 | -17.2 | >99 |
| Cc1nc[nH]c1O | CC1NC=NC1=O | -14.7 | -11.7 | >99 |
| Cc1nc[nH]c1O | CC1N=CNC1=O | -37.1 | -33.4 | >99 |
| CC(=O)c1cccc(NCS(C)(=O)=O)c1 | C=C(O)c1cccc(NCS(C)(=O)=O)c1 | 53.1 | 54.6 | <1 |
| CC(C)COC(=O)CN=[N+]=[N-] | CC(C)COC(O)=CN=[N+]=[N-] | 92.1 | 91.2 | <1 |
| CP(C)C(=O)CC(=O)C(C)(C)C | CP(C)C(O)=CC(=O)C(C)(C)C | -13.8 | -10.9 | 99 |
| CP(C)C(=O)CC(=O)C(C)(C)C | CP(C)C(=O)C=C(O)C(C)(C)C | -17.7 | -14.5 | >99 |
| CC(C)C(CO)C(=O)NCC(F)(F)F | CC(C)C(CO)=C(O)NCC(F)(F)F | 116.9 | 115.7 | <1 |
| CC(C)C(CO)C(=O)NCC(F)(F)F | CC(C)C(CO)C(O)=NCC(F)(F)F | 56.4 | 57.0 | <1 |
| CCC(O)C(=O)OCC(C)=O | CC=C(O)C(O)OC=C(C)O | 131.1 | 131.5 | <1 |
| CCC(O)C(=O)OCC(C)=O | C=C(O)COC(O)C(O)=CC | 150.2 | 154.7 | <1 |
| CCC(O)C(=O)OCC(C)=O | C=C(O)COC(O)=C(O)CC | 159.7 | 160.7 | <1 |
| CCC(O)C(=O)OCC(C)=O | CC=C(O)C(O)OCC(C)=O | 90.8 | 90.7 | <1 |
| CC(N)C1(B(O)O)CSC([N+](=O)[O-])C1 | CC(N)C1(B(O)O)CSC(=[N+]([O-])O)C1 | 69.4 | 65.8 | <1 |
| CC(N)C1(B(O)O)CSC([N+](=O)[O-])C1 | CC(N)C1(B(O)O)C=C([NH+]([O-])O)SC1 | 148.9 | 145.9 | <1 |
| CC(C)(C)CC#CC[N+](=O)[O-] | CC(C)(C)CC#CC=[N+]([O-])O | 32.5 | 32.4 | <1 |